Relaxed molecules, calculated positions (pm). Atoms in the order of the SMILES, hydrogens last

C1: at (-61.9, 104.9, -301.0)
C2: at (-191.6, 46.9, -250.3)
O3: at (-291.9, 46.2, -319.3)
C4: at (-196.9, -9.9, -114.0)
C5: at (-92.5, -14.7, -29.2)
C6: at (-103.1, -71.3, 103.4)
C7: at (-3.7, -79.6, 194.5)
C8: at (131.8, -33.4, 175.4)
C9: at (226.0, -45.7, 270.8)
C10: at (359.7, -0.3, 250.9)
N11: at (468.6, 36.3, 235.7)
H12: at (-77.3, 141.4, -402.0)
H13: at (-29.1, 186.9, -237.1)
H14: at (16.5, 29.2, -301.0)
H15: at (-293.7, -49.0, -84.9)
H16: at (3.0, 25.1, -61.0)
H17: at (-200.5, -110.1, 130.7)
H18: at (-25.7, -124.6, 290.5)
H19: at (159.2, 12.7, 81.4)
H20: at (203.6, -91.0, 366.3)

Bonds of each atom but hydrogen, with their lengths:
C1: C2 150.9, H12 108.5, H13 109.0, H14 109.0
C2: C1 150.9, O3 121.7, C4 147.8
O3: C2 121.7
C4: C2 147.8, C5 134.6, H15 108.4
C5: C4 134.6, C6 144.6, H16 108.2
C6: C5 144.6, C7 135.1, H17 108.3
C7: C6 135.1, C8 144.4, H18 108.3
C8: C7 144.4, C9 134.6, H19 108.2
C9: C8 134.6, C10 142.6, H20 108.0
C10: C9 142.6, N11 115.9
N11: C10 115.9

Double bonds: C2=O3, C4=C5, C6=C7, C8=C9
Triple bond: C10#N11

SMILES: CC(=O)/C=C/C=C\C=C\C#N


C1: at (163.8, 358.2, 0.7)
O2: at (144.3, 269.5, 111.8)
P3: at (24.2, 168.6, 105.4)
O4: at (-101.3, 223.1, 54.4)
O5: at (18.5, 111.7, 251.8)
C6: at (-51.7, 187.6, 351.2)
O7: at (84.5, 48.2, 24.6)
C8: at (-4.8, -57.0, -18.5)
C9: at (-49.7, -31.6, -161.0)
C10: at (-134.5, -148.3, -210.7)
C11: at (-59.1, -280.7, -199.2)
C12: at (-14.7, -302.0, -55.8)
Br13: at (84.8, -469.7, -40.7)
C14: at (71.4, -187.7, -5.3)
H15: at (194.5, 301.7, -87.1)
H16: at (72.0, 412.5, -20.2)
H17: at (242.6, 426.7, 29.7)
H18: at (-60.9, 123.3, 438.0)
H19: at (-150.1, 215.8, 314.2)
H20: at (5.3, 276.6, 377.0)
H21: at (-92.1, -58.2, 47.5)
H22: at (-105.2, 62.2, -164.6)
H23: at (39.4, -20.7, -223.3)
H24: at (-227.0, -153.7, -152.5)
H25: at (-163.7, -131.5, -314.4)
H26: at (29.3, -278.8, -263.4)
H27: at (-121.4, -363.9, -231.8)
H28: at (-101.0, -316.7, 9.0)
H29: at (162.5, -181.3, -65.2)
H30: at (100.3, -203.6, 98.4)

Bonds of each atom but hydrogen, with their lengths:
C1: O2 143.5, H15 108.8, H16 108.7, H17 108.4
O2: C1 143.5, P3 157.0
P3: O2 157.0, O4 146.0, O5 157.2, O7 157.0
O4: P3 146.0
O5: P3 157.2, C6 143.4
C6: O5 143.4, H18 108.4, H19 108.8, H20 108.8
O7: P3 157.0, C8 144.6
C8: O7 144.6, C9 151.6, C14 151.9, H21 109.4
C9: C8 151.6, C10 152.6, H22 109.0, H23 109.3
C10: C9 152.6, C11 152.8, H24 109.4, H25 109.0
C11: C10 152.8, C12 151.6, H26 109.3, H27 108.9
C12: C11 151.6, Br13 195.6, C14 151.7, H28 108.9
Br13: C12 195.6
C14: C8 151.9, C12 151.7, H29 109.2, H30 108.8

Double bond: P3=O4

SMILES: COP(=O)(OC)O[C@H]1CCC[C@@H](Br)C1